## Isomers, calculated (gas phase, 298.15 K, from a machine-learned potential, ±1.3 kJ/mol)

### C12H12Cl2N4O3

isomer: ΔH relative to the lowest isomer listed (kJ/mol)
C#CO/N=C/C[C@](C)(c1nc(Cl)nnc1Cl)[C@@H](C)C(=O)O: 0
C#CO/N=C\C[C@](C)(c1nc(Cl)nnc1Cl)[C@@H](C)C(=O)O: 7
C#CO/N=C/C[C@](C)(c1nc(Cl)nnc1Cl)[C@H](C)C(=O)O: 10
C#CO/N=C\C[C@](C)(c1nc(Cl)nnc1Cl)[C@H](C)C(=O)O: 15

### C12H17F3N4O2

CCO[C@H]1CC[C@@H]1Nc1nc(O)c(C(F)(F)F)cc1NN: 0
CCO[C@H]1CC[C@H]1Nc1nc(O)c(C(F)(F)F)cc1NN: 1

### C9H10N2O4

O=[N+]([O-])[C@H](Oc1ccccn1)[C@H]1CCO1: 0
O=[N+]([O-])[C@H](Oc1ccccn1)[C@@H]1CCO1: 4